# Computed proton affinities (isolated molecules, 298.15 K, machine-learned potential, ±1.9 kJ/mol)

## CCNC(=O)CC

{"ion_formed": "CCNC(=[OH+])CC", "atom": "O", "proton_affinity_kj_per_mol": 904.9}

## CCNC(=O)CC(C)=O

{"ion_formed": "CCNC(=[OH+])CC(C)=O", "atom": "O", "proton_affinity_kj_per_mol": 920.9}